## Computed acidities of O=P(O)(O)OC=CCF (gas phase, 298.15 K, machine-learned potential, ±0.5 kcal/mol)

ion formed: atom; deprotonation enthalpy (kcal/mol)
O=P([O-])(O)OC=CCF: O; 318.0